Calculated positions (Å) and forces (eV/Å, ±0.009), one bond to hydrogen stretched or pressed. Atoms in the order of the SMILES, hydrogens last

molecule,bond,relaxed length (Å),length (Å),"force on H, away from its neighbour (eV/Å)",energy above the relaxed shape (eV)
Nc1ccc(CON=O)cc1,N1–H13,1.005,1.207,-4.967,0.616

## Nc1ccc(CON=O)cc1

Positions:
N1 -1.729 -0.773 -2.856
C2 -0.939 -0.499 -1.741
C3 0.349 0.017 -1.890
C4 1.151 0.234 -0.778
C5 0.697 -0.061 0.505
C6 1.553 0.196 1.703
O7 1.187 1.427 2.365
N8 0.360 1.138 3.469
O9 0.007 2.123 4.002
C10 -0.589 -0.580 0.648
C11 -1.399 -0.796 -0.455
H12 -1.508 -0.224 -3.670
H13 -2.916 -0.784 -2.639
H14 0.722 0.244 -2.881
H15 2.145 0.641 -0.912
H16 1.472 -0.608 2.433
H17 2.597 0.321 1.422
H18 -0.963 -0.815 1.637
H19 -2.394 -1.202 -0.325

Forces:
N1 -4.473 -0.402 0.871
C2 -0.278 0.061 0.096
C3 0.011 0.008 -0.064
C4 -0.014 -0.021 0.044
C5 0.041 0.001 -0.049
C6 0.000 0.018 -0.003
O7 0.005 0.012 0.003
N8 0.003 -0.016 0.003
O9 -0.003 0.012 -0.001
C10 -0.033 -0.028 -0.006
C11 0.054 -0.002 0.056
H12 -0.194 0.123 -0.047
H13 4.885 0.223 -0.886
H14 0.004 0.012 0.002
H15 0.002 -0.001 -0.005
H16 0.000 -0.010 0.009
H17 -0.008 -0.006 0.003
H18 0.002 0.003 -0.007
H19 -0.003 0.010 -0.017